Reaction thermochemistry (computed, gas phase, 298.15 K, ±3 kJ/mol)

reaction: type; reaction enthalpy (kJ/mol); ΔG (kJ/mol)
- O=[N+]([O-])C1CCCc2c(ccc3ccnnc23)C1 + O[N+](=O)[O-] (nitric acid) = O=[N+]([O-])c1cnnc2c3c(ccc12)CC([N+](=O)[O-])CCC3 + O (water): nitration of the aromatic ring with nitric acid; -98; -92
- O=[N+]([O-])C1CCCc2c(ccc3ccnnc23)C1 + ClCl (chlorine) = O=[N+]([O-])C1CCCc2c(ccc3c(Cl)cnnc23)C1 + Cl (hydrogen chloride): chlorination of the aromatic ring; -120; -118
- O=[N+]([O-])C1CCCc2c(ccc3ccnnc23)C1 + ClCl (chlorine) = O=[N+]([O-])C1Cc2ccc3ccnnc3c2CC(Cl)C1 + Cl (hydrogen chloride): chlorination of a saturated carbon; -126; -123
- O=[N+]([O-])C1CCCc2c(ccc3ccnnc23)C1 + O[N+](=O)[O-] (nitric acid) = O=[N+]([O-])c1cc2ccc3c(c2nn1)CCCC([N+](=O)[O-])C3 + O (water): nitration of the aromatic ring with nitric acid; -108; -100
- COC(=O)CN=CCOC(C)=O + O (water) = CC(=O)OCC=NCC(=O)O + CO (methanol): hydrolysis of the C(=O)-O bond; 16; 13
- COC(=O)CN=CCOC(C)=O + ClCl (chlorine) = COC(=O)CN=CC(Cl)OC(C)=O + Cl (hydrogen chloride): chlorination of a saturated carbon; -120; -116
- COC(=O)CN=CCOC(C)=O + C (methane) = CN=CCOC(C)=O + COC(C)=O (methyl acetate): exchange of groups with methane; 2; -11
- COC(=O)CN=CCOC(C)=O + O (water) = CC(=O)O (acetic acid) + COC(=O)CN=CCO: hydrolysis of the C(=O)-O bond; 1; -4
- CS(=O)(=O)c1cnccc1C1CC1 + ClCl (chlorine) = CS(=O)(=O)c1cnccc1C1(Cl)CC1 + Cl (hydrogen chloride): chlorination of a saturated carbon; -108; -104
- CS(=O)(=O)c1cnccc1C1CC1 + [H][H] (hydrogen) = CC(C)c1ccncc1S(C)(=O)=O: opening of the three-membered ring with hydrogen; -151; -118
- CS(=O)(=O)c1cnccc1C1CC1 + [H][H] (hydrogen) = CCCc1ccncc1S(C)(=O)=O: opening of the three-membered ring with hydrogen; -151; -120
- CS(=O)(=O)c1cnccc1C1CC1 + ClCl (chlorine) = CS(=O)(=O)c1cnc(Cl)cc1C1CC1 + Cl (hydrogen chloride): chlorination of the aromatic ring; -128; -126
- CNc1ccc(C(C)(C)C[N+](=O)[O-])cc1N + C (methane) = CNc1ccc(C(C)(C)C)cc1N + C[N+](=O)[O-] (nitromethane): exchange of groups with methane; 20; 7
- CNc1ccc(C(C)(C)C[N+](=O)[O-])cc1N + ClCl (chlorine) = CNc1c(N)cc(C(C)(C)C[N+](=O)[O-])cc1Cl + Cl (hydrogen chloride): chlorination of the aromatic ring; -120; -117
- CNc1ccc(C(C)(C)C[N+](=O)[O-])cc1N + 3 [H][H] (hydrogen) = CNc1ccc(C(C)(C)CN)cc1N + 2 O (water): reduction of the nitro group with hydrogen; -433; -420
- CNc1ccc(C(C)(C)C[N+](=O)[O-])cc1N + O[N+](=O)[O-] (nitric acid) = CNc1ccc(C(C)(C)C[N+](=O)[O-])c([N+](=O)[O-])c1N + O (water): nitration of the aromatic ring with nitric acid; -101; -93